Computed electron affinities of radicals (isolated molecules, 298.15 K, from a machine-learned potential, ±1.8 kJ/mol)

| radical | anion | electron affinity (kJ/mol) |
| --- | --- | --- |
| C=C(C)CCC[NH] | C=C(C)CCC[NH-] | 79 |
| C=C(C)CC[NH] | C=C(C)CC[NH-] | 85 |
| C=CC[CH]C#N | C=CC[CH-]C#N | 147 |
| C=CCC[CH]C(=O)OC | C=CCC[CH-]C(=O)OC | 162 |
| C=CC[CH]C=O | C=CC[CH-]C=O | 181 |